Bond strengths, calculated (gas phase, 298.15 K, ±1.8 kJ/mol)

CC=NCS(C)(=O)=O

bond: radicals formed, bond dissociation enthalpy (kJ/mol)
- C-C: [CH3] + [CH]=NCS(C)(=O)=O, 394.4
- C-N: CC=[N] + [CH2]S(C)(=O)=O, 326.1
- C-S: [CH2]N=CC + C[S](=O)=O, 253.0
- C-S: CC=NC[S](=O)=O + [CH3], 304.8
- C-H: [CH2]C=NCS(C)(=O)=O + [H], 381.7
- C-H: C[C]=NCS(C)(=O)=O + [H], 413.8
- C-H: CC=N[CH]S(C)(=O)=O + [H], 387.1
- C-H: [CH2]S(=O)(=O)CN=CC + [H], 437.6

CC=NCSC

- C-C: [CH3] + [CH]=NCSC, 384.1
- C-N: CC=[N] + [CH2]SC, 281.6
- C-S: [CH2]N=CC + C[S], 257.2
- C-S: CC=NC[S] + [CH3], 311.4
- C-H: [CH2]C=NCSC + [H], 379.7
- C-H: C[C]=NCSC + [H], 407.4
- C-H: CC=N[CH]SC + [H], 343.5
- C-H: [CH2]SCN=CC + [H], 395.5

CC=NC[N+](=O)[O-]

- C-C: [CH3] + [CH]=NC[N+](=O)[O-], 391.2
- C-N: CC=[N] + [CH2][N+](=O)[O-], 308.5
- C-H: [CH2]C=NC[N+](=O)[O-] + [H], 384.7
- C-H: C[C]=NC[N+](=O)[O-] + [H], 410.2
- C-H: CC=N[CH][N+](=O)[O-] + [H], 361.5
- C-N: [CH2]N=CC + O=[N+][O-], 201.2

CCC=NCC#N

- C-C: [CH3] + [CH2]C=NCC#N, 333.6
- C-C: [CH2]C + [CH]=NCC#N, 384.5
- C-N: CCC=[N] + [CH2]C#N, 273.3
- C-C: [CH2]N=CCC + [C]#N, 445.3
- C-H: [CH2]CC=NCC#N + [H], 428.8
- C-H: C[CH]C=NCC#N + [H], 365.9
- C-H: CC[C]=NCC#N + [H], 408.8
- C-H: CCC=N[CH]C#N + [H], 348.0